Geometry (calculated, gas phase, Å, at the energy minimum)

32
C11H19BrO
H -1.0163 2.0195 -0.5334
H 1.8917 -1.8588 -1.0194
Br -3.5937 1.4696 -1.8593
H -0.7502 0.6214 2.3609
C 0.1572 0.2140 -0.2573
H 2.4711 -0.8144 1.1396
C -1.1801 0.9483 -0.4505
H -1.8229 0.7838 0.4181
C 1.1444 -2.1435 -0.2526
C -1.9168 0.4748 -1.6867
H -1.3630 0.7335 -2.5883
H 0.7811 0.4327 -1.1355
C -0.8800 -1.7525 -1.4942
H -2.7190 -1.3250 -2.5490
H 2.8724 0.4891 0.0110
H 0.0165 2.7317 1.1326
H -2.8510 -1.2251 -0.7960
H -1.0622 -2.8262 -1.4342
C -2.1997 -1.0080 -1.6454
H 0.3385 -0.7719 2.4263
O 1.3236 -3.1116 0.4465
C -0.1035 -1.3042 -0.2431
H 2.9512 0.7504 1.7525
C 0.9882 2.2796 0.9422
H 1.3514 2.6383 -0.0232
C 0.9373 0.7488 0.9801
H -0.6819 -1.5797 0.6406
C 2.3878 0.2553 0.9608
H -0.2607 -1.5821 -2.3812
C 0.2922 0.3090 2.2953
H 1.6724 2.6396 1.7107
H 0.8243 0.7637 3.1320

Structure: CC(C)(C)[C@@H]1C[C@H](Br)CC[C@H]1C=O

40
C14H24O2
C 1.6582 -2.2702 1.1324
O 0.9340 2.6096 -0.2856
H -1.2895 2.0535 -1.1843
C 1.6029 -0.7508 1.3180
H -0.5117 -0.9109 1.2669
H 0.6934 0.3593 -1.2186
C -1.7683 -1.5803 -3.2234
H 1.7764 3.6540 1.5177
C -1.6398 1.4497 0.8529
C 0.2286 -0.2424 0.8056
C 0.7056 2.2782 0.8511
H 1.5951 -2.5581 0.0840
H -1.3140 -1.7962 -4.1781
H -0.9736 0.4765 -3.2019
C -1.4006 -0.0865 -1.1297
O 1.2438 2.9444 1.9003
H -1.8185 -2.4190 -2.5433
H 0.8981 -0.8488 3.3740
H 0.3264 -1.3522 -1.0494
C -1.5646 -0.2212 -2.6203
H 2.8370 0.9478 0.6937
H -2.0392 -0.8444 -0.6546
H -3.7037 -0.7739 -2.4853
C 2.7876 -0.1332 0.5733
H 1.8506 0.6002 3.0202
H -2.9075 1.4334 -0.8843
C 0.0440 -0.3550 -0.7094
H 3.7171 -0.5491 0.9657
H 0.8424 -2.7570 1.6701
C -0.1965 1.1573 1.3029
H 2.5988 -2.6588 1.5251
H -0.1796 1.1646 2.3904
H -1.9313 2.4509 1.1765
C -2.9036 -0.5897 -3.1881
C -1.8518 1.2881 -0.6466
H 2.6485 -0.9587 3.1950
H -2.2848 0.7456 1.3858
C 1.7537 -0.4649 2.8137
H 2.7488 -0.3515 -0.4932
H -3.2122 -0.1399 -4.1193

Structure: CC(C)(C)[C@@H]1C[C@H](C2CC2)CC[C@@H]1C(=O)O

40
C14H24O2
C 1.2858 0.9067 -2.4590
H 1.5490 -0.0437 0.1339
H -1.0449 -4.3388 1.0338
C -1.7560 -4.0605 0.2691
H -2.6742 -2.2082 -0.4945
H -0.1460 -3.8126 -1.2427
C -0.2475 -0.1150 2.2677
C 0.9139 1.5738 -1.1299
H 0.1782 -2.2239 0.6200
H -1.4925 -1.8687 2.4022
C -1.7198 -2.6416 -0.2180
H 1.8869 3.0931 0.1175
H 2.9692 1.8152 -0.4397
H 2.0743 0.1647 -2.3178
H -1.8059 -4.0340 -1.9572
O 0.6361 3.0642 2.3775
O 2.2308 1.4951 2.3104
C -1.2673 -1.0760 1.6865
C 2.1139 2.4319 -0.7161
H -0.5126 3.0953 -0.4836
H -0.0077 -1.0200 -1.5011
H -2.2061 -0.5489 1.4851
H -0.7919 1.6253 1.1274
H 0.4349 0.4172 -2.9293
H 1.3377 3.4919 2.8857
H -1.3310 -0.0555 -0.8764
H 0.6734 -0.6527 2.5045
C -1.2154 -3.7450 -1.1015
H -2.7107 -4.5593 0.3332
H 2.4059 3.0688 -1.5523
H -1.1723 1.9550 -1.6644
H -0.6129 0.3215 3.1995
C 1.1217 1.8556 2.0117
C -0.2780 2.5033 -1.3684
C -0.7423 -1.6713 0.3900
C 0.6040 0.4761 -0.0665
H 1.6561 1.6605 -3.1543
C -0.3991 -0.5588 -0.5958
C 0.1009 1.0190 1.2861
H -0.0389 3.2002 -2.1731

Structure: CC(C)(C)[C@@H]1C[C@H](C2CC2)CC[C@H]1C(=O)O

40
C16H23Cl
C 0.1470 -1.8458 -1.8730
C 2.6555 0.2351 1.6264
H 0.0423 -0.3923 1.0994
H 2.6297 -0.8265 1.8587
H 3.5391 2.4369 0.3827
H -1.2387 -2.2167 -0.2752
C -2.7487 -0.4486 1.3113
H 1.2802 0.4955 -1.5264
H -2.0033 -1.7409 -1.7807
H -2.0537 -1.1765 1.7104
Cl 1.4954 -2.6860 0.3242
H 3.9710 -1.1704 -0.3047
C -1.1872 -0.0958 -0.6449
C -3.9211 -0.1744 2.0039
H 0.1859 -2.8912 -2.1778
H 1.7815 2.4996 0.3085
H 0.1984 -1.2382 -2.7821
H 2.7181 2.2455 -1.1684
C 2.6625 2.0082 -0.1046
H -4.1282 -0.6879 2.9326
H -1.1661 0.5555 -1.5262
C 3.8825 -0.1042 -0.5129
C 2.6249 0.4930 0.1180
H 2.2770 -1.7035 -1.6309
C -1.1482 -1.5461 -1.1319
C -2.4574 0.2033 0.1102
H 3.5745 0.6527 2.0411
C 0.0572 0.2166 0.1935
H 3.8902 0.0417 -1.5953
H 4.7672 0.3873 -0.1063
H -5.2458 2.1389 -0.0816
C -4.5492 1.4129 0.3140
C 1.3816 -1.5113 -1.0477
H -3.1611 1.6500 -1.3046
C 1.3480 -0.0567 -0.5775
H -5.7402 0.9693 2.0451
H 0.0201 1.2595 0.5114
C -3.3727 1.1353 -0.3757
C -4.8273 0.7575 1.5068
H 1.8188 0.7186 2.1302

Structure: CC(C)(C)[C@@H]1C[C@H](c2ccccc2)CC[C@@H]1Cl